Relaxed molecules, calculated positions (nm). Atoms in the order of the SMILES, hydrogens last

{"atoms": ["C", "P", "C", "C", "N", "C", "C", "N", "H", "H", "H", "H", "H", "H", "H", "H", "H"],
 "positions": [[-0.013, 0.1019, -0.2027], [0.0662, 0.0502, -0.0455], [0.0006, 0.1798, 0.0666], [-0.0492, -0.0847, -0.0018], [-0.0095, -0.2244, -0.0263], [-0.017, -0.1756, 0.112], [0.1042, -0.1554, 0.1879], [0.1996, -0.1408, 0.2516], [0.002, 0.025, -0.2783], [-0.12, 0.12, -0.191], [0.0346, 0.1934, -0.2379], [-0.1076, 0.1899, 0.0589], [0.0278, 0.1558, 0.1693], [0.0468, 0.2752, 0.041], [-0.1551, -0.0673, -0.0187], [0.0881, -0.2261, -0.0549], [-0.0984, -0.2173, 0.1696]]}

SMILES: CP(C)[C@H]1N[C@H]1C#N


{"atoms": ["C", "O", "C", "C", "C", "C", "C", "C", "C", "C", "C", "O", "C", "C", "H", "H", "H", "H", "H", "H", "H", "H", "H", "H", "H", "H", "H", "H"],
 "positions": [[-0.3899, 0.0771, 0.2988], [-0.3349, 0.1391, 0.1842], [-0.2202, 0.0855, 0.1345], [-0.1671, 0.1496, 0.0223], [-0.0507, 0.1027, -0.0356], [0.0159, -0.009, 0.0161], [0.1401, -0.0611, -0.0496], [0.1216, -0.1293, -0.1857], [0.2617, -0.1264, -0.2477], [0.3145, 0.0119, -0.2106], [0.247, 0.0451, -0.0782], [0.2726, 0.1397, -0.0083], [-0.0379, -0.071, 0.1278], [-0.1555, -0.0253, 0.1877], [-0.3206, 0.0815, 0.383], [-0.4798, 0.1328, 0.3228], [-0.4159, -0.027, 0.2786], [-0.2185, 0.2362, -0.017], [-0.0105, 0.1545, -0.1217], [0.1889, -0.1325, 0.018], [0.0525, -0.0701, -0.2463], [0.0802, -0.2295, -0.1766], [0.2606, -0.1444, -0.355], [0.3237, -0.2037, -0.2017], [0.2813, 0.0871, -0.2826], [0.4226, 0.0203, -0.202], [0.0121, -0.1572, 0.1701], [-0.1938, -0.0763, 0.2747]]}

SMILES: COc1ccc([C@H]2CCCC2=O)cc1


{"atoms": ["N", "C", "O", "C", "S", "S", "C", "C", "F", "F", "H", "H", "H", "H", "H", "H", "H"],
 "positions": [[-0.0681, -0.1375, 0.1086], [-0.0263, -0.2126, 0.004], [-0.0948, -0.2978, -0.0489], [0.1163, -0.1897, -0.0442], [0.1953, -0.0332, -0.0001], [0.1232, 0.0962, -0.1397], [-0.0386, 0.1514, -0.0797], [-0.0323, 0.2433, 0.0394], [-0.1554, 0.2971, 0.0604], [-0.0006, 0.1739, 0.1521], [-0.1596, -0.155, 0.1455], [-0.0114, -0.0639, 0.1468], [0.1184, -0.2034, -0.152], [0.1785, -0.2672, 0.001], [-0.1037, 0.067, -0.058], [-0.0802, 0.2072, -0.1636], [0.0395, 0.3243, 0.0285]]}

SMILES: NC(=O)CSSCC(F)F


{"atoms": ["C", "C", "C", "C", "C", "C", "C", "C", "C", "C", "C", "C", "N", "C", "C", "O", "H", "H", "H", "H", "H", "H", "H", "H", "H", "H", "H", "H", "H"],
 "positions": [[0.053, -0.3403, -0.2654], [0.0198, -0.281, -0.1291], [0.1129, -0.3356, -0.0209], [0.0257, -0.1323, -0.1338], [0.0634, -0.0422, -0.2283], [0.0476, 0.0872, -0.17], [0.0011, 0.0671, -0.0435], [-0.0347, 0.1567, 0.065], [-0.0819, 0.1065, 0.1866], [-0.1156, 0.1925, 0.29], [-0.1027, 0.3304, 0.2729], [-0.1371, 0.4195, 0.3797], [-0.1646, 0.4919, 0.4659], [-0.0558, 0.3815, 0.1516], [-0.0222, 0.2952, 0.0489], [-0.0126, -0.0668, -0.0205], [-0.0149, -0.3041, -0.3424], [0.1549, -0.3145, -0.2946], [0.0458, -0.4488, -0.2617], [-0.0827, -0.3087, -0.1029], [0.1034, -0.444, -0.0138], [0.0897, -0.2925, 0.0763], [0.2166, -0.3119, -0.045], [0.098, -0.065, -0.3276], [0.068, 0.1822, -0.2161], [-0.0917, -0.0002, 0.1998], [-0.1519, 0.1534, 0.384], [-0.0459, 0.4884, 0.139], [0.0141, 0.3355, -0.0446]]}

SMILES: CC(C)c1ccc(-c2ccc(C#N)cc2)o1


{"atoms": ["C", "C", "C", "C", "C", "C", "C", "C", "S", "C", "O", "H", "H", "H", "H", "H", "H", "H", "H", "H", "H", "H", "H", "H", "H"],
 "positions": [[-0.295, 0.3436, 0.2487], [-0.3118, 0.2525, 0.1272], [-0.2131, 0.1403, 0.1273], [-0.1209, 0.1195, 0.0322], [-0.0254, 0.011, 0.0361], [0.0676, -0.0111, -0.0589], [0.1616, -0.1207, -0.0521], [0.2541, -0.1463, -0.1455], [0.3683, -0.2793, -0.1205], [0.3165, -0.3765, -0.2629], [0.3244, -0.3535, -0.0002], [-0.3063, 0.2872, 0.3412], [-0.3695, 0.4231, 0.2485], [-0.1962, 0.3893, 0.2492], [-0.413, 0.2115, 0.1271], [-0.3007, 0.3102, 0.0352], [-0.2163, 0.0726, 0.2123], [-0.1163, 0.1866, -0.053], [-0.0299, -0.0561, 0.1213], [0.073, 0.0551, -0.1446], [0.1574, -0.1872, 0.0336], [0.2696, -0.0856, -0.2339], [0.2118, -0.4027, -0.2498], [0.3788, -0.4656, -0.2647], [0.3316, -0.3184, -0.3537]]}

SMILES: CC/C=C/C=C/C=C/[S@](C)=O


{"atoms": ["C", "C", "C", "C", "N", "O", "C", "F", "H", "H", "H", "H", "H", "H", "H", "H"],
 "positions": [[0.0311, -0.1632, 0.2548], [0.0123, -0.1417, 0.1377], [-0.0074, -0.1107, -0.0034], [-0.0249, 0.0399, -0.0277], [0.074, 0.1238, 0.0354], [-0.1529, 0.074, 0.0214], [-0.0248, 0.0685, -0.1769], [0.0994, 0.0384, -0.2316], [0.0461, -0.1839, 0.3578], [0.0783, -0.1455, -0.0611], [-0.0962, -0.1619, -0.0405], [0.1586, 0.1262, -0.0199], [0.0974, 0.0874, 0.127], [-0.1468, 0.1664, 0.0473], [-0.0443, 0.1744, -0.1937], [-0.1, 0.0079, -0.2268]]}

SMILES: C#CC[C@](N)(O)CF